## Bond dissociation enthalpies (computed, gas phase, 298.15 K, some bonds left out, from a machine-learned potential, ±0.5 kcal/mol)

### CCC1NC2OCCC2(Cl)S1

bond	radicals formed	bond dissociation enthalpy (kcal/mol)
C-C	[CH3] (methyl radical) + [CH2]C1NC2OCCC2(Cl)S1	90.2
C-C	[CH2]C (ethyl radical) + ClC12CCOC1N[CH]S2	83.3
C-Cl	CCC1NC2OCC[C]2S1 + [Cl] (chlorine atom)	80.6
C-H	[CH2]CC1NC2OCCC2(Cl)S1 + [H] (hydrogen atom)	102.1
C-H	C[CH]C1NC2OCCC2(Cl)S1 + [H] (hydrogen atom)	98.5
C-H	CC[C]1NC2OCCC2(Cl)S1 + [H] (hydrogen atom)	90.9
N-H	CCC1[N]C2OCCC2(Cl)S1 + [H] (hydrogen atom)	100.0
C-H	CCC1N[C]2OCCC2(Cl)S1 + [H] (hydrogen atom)	96.5
C-H	CCC1NC2O[CH]CC2(Cl)S1 + [H] (hydrogen atom)	96.3
C-H	CCC1NC2OC[CH]C2(Cl)S1 + [H] (hydrogen atom)	98.3

### CCC1NCCC1C(N)C#Cc1ccnnc1CN

bond	radicals formed	bond dissociation enthalpy (kcal/mol)
C-C	[CH3] (methyl radical) + [CH2]C1NCCC1C(N)C#Cc1ccnnc1CN	91.7
C-C	[CH2]C (ethyl radical) + NCc1nnccc1C#CC(N)C1[CH]NCC1	81.0
C-C	CCC1[CH]CCN1 + N[CH]C#Cc1ccnnc1CN	69.1
C-N	CCC1NCCC1[CH]C#Cc1ccnnc1CN + [NH2] (amino radical)	73.4
C-C	CCC1NCCC1[CH]N + [C]#Cc1ccnnc1CN	120.9
C-C	[C]#CC(N)C1CCNC1CC + NCc1[c]ccnn1	140.0
C-C	CCC1NCCC1C(N)C#Cc1[c]nncc1 + [CH2]N	97.7
C-N	[CH2]c1nnccc1C#CC(N)C1CCNC1CC + [NH2] (amino radical)	77.4
C-H	[CH2]CC1NCCC1C(N)C#Cc1ccnnc1CN + [H] (hydrogen atom)	103.4
C-H	CC[C]1NCCC1C(N)C#Cc1ccnnc1CN + [H] (hydrogen atom)	91.1
N-H	CCC1[N]CCC1C(N)C#Cc1ccnnc1CN + [H] (hydrogen atom)	95.2
C-H	CCC1N[CH]CC1C(N)C#Cc1ccnnc1CN + [H] (hydrogen atom)	92.7
C-H	CCC1NC[CH]C1C(N)C#Cc1ccnnc1CN + [H] (hydrogen atom)	100.7
C-H	CCC1NCC[C]1C(N)C#Cc1ccnnc1CN + [H] (hydrogen atom)	98.6
C-H	CCC1NCCC1[C](N)C#Cc1ccnnc1CN + [H] (hydrogen atom)	80.4
N-H	CCC1NCCC1C([NH])C#Cc1ccnnc1CN + [H] (hydrogen atom)	103.5
C-H	CCC1NCCC1C(N)C#Cc1[c]cnnc1CN + [H] (hydrogen atom)	114.5
C-H	CCC1NCCC1C(N)C#Cc1c[c]nnc1CN + [H] (hydrogen atom)	110.1
C-H	CCC1NCCC1C(N)C#Cc1ccnnc1[CH]N + [H] (hydrogen atom)	80.2
N-H	CCC1NCCC1C(N)C#Cc1ccnnc1C[NH] + [H] (hydrogen atom)	102.8

### CCC1NCCCO1

bond	radicals formed	bond dissociation enthalpy (kcal/mol)
C-C	[CH3] (methyl radical) + [CH2]C1NCCCO1	90.9
C-C	[CH2]C (ethyl radical) + [CH]1NCCCO1	87.0
C-H	[CH2]CC1NCCCO1 + [H] (hydrogen atom)	101.5
C-H	C[CH]C1NCCCO1 + [H] (hydrogen atom)	99.9
C-H	CC[C]1NCCCO1 + [H] (hydrogen atom)	93.9
N-H	CCC1[N]CCCO1 + [H] (hydrogen atom)	98.6
C-H	CCC1N[CH]CCO1 + [H] (hydrogen atom)	94.3
C-H	CCC1NC[CH]CO1 + [H] (hydrogen atom)	100.9
C-H	CCC1NCC[CH]O1 + [H] (hydrogen atom)	95.8

### CCC1OCCCC1F

bond	radicals formed	bond dissociation enthalpy (kcal/mol)
C-C	[CH3] (methyl radical) + [CH2]C1OCCCC1F	90.9
C-C	[CH2]C (ethyl radical) + FC1[CH]OCCC1	87.1
C-F	CCC1[CH]CCCO1 + [F] (fluorine atom)	115.5
C-H	[CH2]CC1OCCCC1F + [H] (hydrogen atom)	101.8
C-H	C[CH]C1OCCCC1F + [H] (hydrogen atom)	100.2
C-H	CC[C]1OCCCC1F + [H] (hydrogen atom)	94.8
C-H	CCC1O[CH]CCC1F + [H] (hydrogen atom)	96.7
C-H	CCC1OC[CH]CC1F + [H] (hydrogen atom)	100.3
C-H	CCC1OCC[CH]C1F + [H] (hydrogen atom)	100.2
C-H	CCC1OCCC[C]1F + [H] (hydrogen atom)	100.0

### CCC1OCCCC1N

bond	radicals formed	bond dissociation enthalpy (kcal/mol)
C-C	[CH3] (methyl radical) + [CH2]C1OCCCC1N	90.3
C-C	[CH2]C (ethyl radical) + NC1[CH]OCCC1	87.6
C-N	CCC1[CH]CCCO1 + [NH2] (amino radical)	87.5
C-H	[CH2]CC1OCCCC1N + [H] (hydrogen atom)	101.5
C-H	C[CH]C1OCCCC1N + [H] (hydrogen atom)	99.7
C-H	CC[C]1OCCCC1N + [H] (hydrogen atom)	95.9
C-H	CCC1O[CH]CCC1N + [H] (hydrogen atom)	96.3
C-H	CCC1OC[CH]CC1N + [H] (hydrogen atom)	100.2
C-H	CCC1OCC[CH]C1N + [H] (hydrogen atom)	99.8
C-H	CCC1OCCC[C]1N + [H] (hydrogen atom)	92.8
N-H	CCC1OCCCC1[NH] + [H] (hydrogen atom)	100.1

### CCC1OCCCO1

bond	radicals formed	bond dissociation enthalpy (kcal/mol)
C-C	[CH3] (methyl radical) + [CH2]C1OCCCO1	92.0
C-C	[CH2]C (ethyl radical) + [CH]1OCCCO1	89.4
C-H	[CH2]CC1OCCCO1 + [H] (hydrogen atom)	101.6
C-H	C[CH]C1OCCCO1 + [H] (hydrogen atom)	100.9
C-H	CC[C]1OCCCO1 + [H] (hydrogen atom)	95.8
C-H	CCC1O[CH]CCO1 + [H] (hydrogen atom)	96.3
C-H	CCC1OC[CH]CO1 + [H] (hydrogen atom)	101.7